Geometry and vibrations of CCc1cc(O)on1, C5H7NO2, calculated (gas phase, Å, at the energy minimum):

15
C5H7NO2
C 2.069 -0.870 0.228
C 0.647 -1.415 0.129
C -0.373 -0.328 0.157
C -0.555 0.728 -0.779
C -1.597 1.414 -0.255
O -2.233 2.504 -0.682
O -2.029 0.867 0.881
N -1.228 -0.272 1.148
H 2.286 -0.188 -0.594
H 2.206 -0.326 1.161
H 2.794 -1.681 0.194
H 0.530 -1.980 -0.797
H 0.438 -2.094 0.954
H -0.014 0.937 -1.682
H -2.941 2.705 -0.063

Harmonic vibrations (cm^-1): 57, 130, 203, 263, 306, 328, 428, 463, 588, 676, 710, 749, 765, 798, 900, 974, 1008, 1035, 1085, 1104, 1167, 1218, 1286, 1353, 1388, 1418, 1489, 1492, 1507, 1518, 1553, 1701, 3046, 3054, 3103, 3126, 3131, 3293, 3821
Zero-point energy: 3.238 eV
Entropy at 298.15 K (vibrations below 60 cm^-1 counted as 60): 360.7 J/(mol K)
Rotational constants (GHz): 5.491, 1.295, 1.117